## Electron affinities of radicals, computed (gas phase, 298.15 K, ±2 kJ/mol)

radical,anion,electron affinity (kJ/mol)
C=CC1CCC([O])CC1,C=CC1CCC([O-])CC1,198.6
[CH2]C(=O)OC1CCC(C=C)CC1,C=CC1CCC(OC([CH2-])=O)CC1,175.4
[CH2]C(=O)C1CCC(C=O)CC1,[CH2-]C(=O)C1CCC(C=O)CC1,204.4
CC(=O)[C]1CCC(C=O)CC1,CC(=O)[C-]1CCC(C=O)CC1,167.4
CC(=O)C1CC[C](C=O)CC1,CC(=O)C1CC[C-](C=O)CC1,176.8
[CH2]C(=O)C1CCC(N(C)C)CC1,[CH2-]C(=O)C1CCC(N(C)C)CC1,188.6
CC(=O)[C]1CCC(N(C)C)CC1,CC(=O)[C-]1CCC(N(C)C)CC1,149.8
[CH2]C(=O)C1CCC(S)CC1,[CH2-]C(=O)C1CCC(S)CC1,199.8
CC(=O)[C]1CCC(S)CC1,CC(=O)[C-]1CCC(S)CC1,165.8
CC(=O)C1CCC([S])CC1,CC(=O)C1CCC([S-])CC1,228.8
CC(=O)[N]C1CCC(C(C)=O)CC1,CC(=O)[N-]C1CCC(C(C)=O)CC1,282.0
CC(=O)NC1CC[C](C(C)=O)CC1,CC(=O)NC1CC[C-](C(C)=O)CC1,164.6
[CH2]C(=O)NC1CCC(CN)CC1,[CH2-]C(=O)NC1CCC(CN)CC1,148.2
CC(=O)[N]C1CCC(CN)CC1,CC(=O)[N-]C1CCC(CN)CC1,266.1
CC(=O)NC1CCC(C[NH])CC1,CC(=O)NC1CCC(C[NH-])CC1,98.1
[CH2]C(=O)NC1CCC(F)CC1,[CH2-]C(=O)NC1CCC(F)CC1,164.9
CC(=O)[N]C1CCC(F)CC1,CC(=O)[N-]C1CCC(F)CC1,278.6
[CH2]C(=O)NC1CCC(O)CC1,[CH2-]C(=O)NC1CCC(O)CC1,158.8
CC(=O)[N]C1CCC(O)CC1,CC(=O)[N-]C1CCC(O)CC1,271.0
CC(=O)NC1CCC([O])CC1,CC(=O)NC1CCC([O-])CC1,214.7
[CH2]C(=O)OC1CCC(C(=O)O)CC1,[CH2-]C(=O)OC1CCC(C(=O)O)CC1,181.8
CC(=O)OC1CC[C](C(=O)O)CC1,CC(=O)OC1CC[C-](C(=O)O)CC1,171.7
CC(=O)OC1CCC(C([O])=O)CC1,CC(=O)OC1CCC(C(=O)[O-])CC1,348.6
[CH2]C(=O)OC1CCC(C(C)(C)C)CC1,[CH2-]C(=O)OC1CCC(C(C)(C)C)CC1,174.2
[CH2]C(=O)OC1CCC(C(F)(F)F)CC1,[CH2-]C(=O)OC1CCC(C(F)(F)F)CC1,192.3